Bond dissociation enthalpies, computed (isolated molecules, 298.15 K, ±2 kJ/mol)

**O=Cc1nccc2c1SC(OC(F)(F)F)CC2**

bond: radicals formed; bond dissociation enthalpy (kJ/mol)
- C-F: O=Cc1nccc2c1SC(O[C](F)F)CC2 + [F] (fluorine atom); 530.7
- C-H: O=Cc1nc[c]c2c1SC(OC(F)(F)F)CC2 + [H] (hydrogen atom); 472.9
- C-H: O=Cc1n[c]cc2c1SC(OC(F)(F)F)CC2 + [H] (hydrogen atom); 454.3
- C-H: O=Cc1nccc2c1SC(OC(F)(F)F)[CH]C2 + [H] (hydrogen atom); 419.0
- C-O: [O]C1CCc2ccnc(C=O)c2S1 + F[C](F)F; 415.1
- C-H: O=Cc1nccc2c1S[C](OC(F)(F)F)CC2 + [H] (hydrogen atom); 397.4
- C-H: O=[C]c1nccc2c1SC(OC(F)(F)F)CC2 + [H] (hydrogen atom); 391.5
- C-C: [CH]=O (formyl radical) + FC(F)(F)OC1CCc2ccn[c]c2S1; 388.8
- C-O: O=Cc1nccc2c1S[CH]CC2 + [O]C(F)(F)F; 376.1
- C-H: O=Cc1nccc2c1SC(OC(F)(F)F)C[CH]2 + [H] (hydrogen atom); 363.6

**O=C1CCC(Cc2ccccc2)N1**

- C-H: O=C1CCC(Cc2cc[c]cc2)N1 + [H] (hydrogen atom); 473.0
- C-H: O=C1CCC(Cc2c[c]ccc2)N1 + [H] (hydrogen atom); 471.2
- C-H: O=C1CCC(Cc2[c]cccc2)N1 + [H] (hydrogen atom); 470.7
- N-H: O=C1CCC(Cc2ccccc2)[N]1 + [H] (hydrogen atom); 453.4
- C-C: [CH2]C1CCC(=O)N1 + [c]1ccccc1 (phenyl radical); 435.5
- C-H: O=C1C[CH]C(Cc2ccccc2)N1 + [H] (hydrogen atom); 411.2
- C-H: O=C1[CH]CC(Cc2ccccc2)N1 + [H] (hydrogen atom); 399.0
- C-H: O=C1CC[C](Cc2ccccc2)N1 + [H] (hydrogen atom); 386.4
- C-H: O=C1CCC([CH]c2ccccc2)N1 + [H] (hydrogen atom); 376.7
- C-C: O=C1CC[CH]N1 + [CH2]c1ccccc1 (benzyl radical); 306.3

**c1ccc2nc3nnoc3cc2c1**

- C-H: [c]1c2ccccc2nc2nnoc12 + [H] (hydrogen atom); 482.7
- C-H: [c]1cccc2cc3onnc3nc12 + [H] (hydrogen atom); 482.6
- C-H: [c]1cccc2nc3nnoc3cc12 + [H] (hydrogen atom); 474.6
- C-H: [c]1ccc2cc3onnc3nc2c1 + [H] (hydrogen atom); 474.2
- C-H: [c]1ccc2nc3nnoc3cc2c1 + [H] (hydrogen atom); 473.8

**CCCOC(=O)NCC=O**

- N-H: CCCOC(=O)[N]CC=O + [H] (hydrogen atom); 461.3
- C-N: CCCO[C]=O + [NH]CC=O; 425.6
- C-H: [CH2]CCOC(=O)NCC=O + [H] (hydrogen atom); 425.6
- C-O: CCC[O] + O=[C]NCC=O; 417.2
- C-H: C[CH]COC(=O)NCC=O + [H] (hydrogen atom); 415.8
- C-H: CC[CH]OC(=O)NCC=O + [H] (hydrogen atom); 410.2
- C-C: [CH3] (methyl radical) + [CH2]COC(=O)NCC=O; 379.5
- C-H: CCCOC(=O)NC[C]=O + [H] (hydrogen atom); 379.1
- C-O: [CH2]CC + [O]C(=O)NCC=O; 377.7
- C-N: CCCOC([NH])=O + [CH2]C=O; 373.2
- C-C: [CH2]C (ethyl radical) + [CH2]OC(=O)NCC=O; 372.6
- C-H: CCCOC(=O)N[CH]C=O + [H] (hydrogen atom); 331.1
- C-C: [CH2]NC(=O)OCCC + [CH]=O (formyl radical); 324.7

**O=C(c1ccccn1)n1cnnc1**

- C-H: O=C(c1ccccn1)n1[c]nnc1 + [H] (hydrogen atom); 489.4
- C-H: O=C(c1[c]cccn1)n1cnnc1 + [H] (hydrogen atom); 482.6
- C-H: O=C(c1cc[c]cn1)n1cnnc1 + [H] (hydrogen atom); 477.6
- C-H: O=C(c1c[c]ccn1)n1cnnc1 + [H] (hydrogen atom); 471.9
- C-H: O=C(c1ccc[c]n1)n1cnnc1 + [H] (hydrogen atom); 454.1
- C-C: O=[C]n1cnnc1 + [c]1ccccn1; 414.3
- C-N: O=[C]c1ccccn1 + C1=NN=C[N]1; 379.5

**CP(C)c1ccc(OC23CCCCC2CC(NO)CN3CN)cc1**

- C-H: CP(C)c1[c]cc(OC23CCCCC2CC(NO)CN3CN)cc1 + [H] (hydrogen atom); 473.5
- C-H: CP(C)c1c[c]c(OC23CCCCC2CC(NO)CN3CN)cc1 + [H] (hydrogen atom); 473.1
- C-H: CP(C)c1ccc(OC23C[CH]CCC2CC(NO)CN3CN)cc1 + [H] (hydrogen atom); 425.5
- C-H: CP(C)c1ccc(OC23CCC[CH]C2CC(NO)CN3CN)cc1 + [H] (hydrogen atom); 425.4
- N-H: CP(C)c1ccc(OC23CCCCC2CC(NO)CN3C[NH])cc1 + [H] (hydrogen atom); 423.1
- C-H: CP(C)c1ccc(OC23CC[CH]CC2CC(NO)CN3CN)cc1 + [H] (hydrogen atom); 423.1
- C-H: CP(C)c1ccc(OC23CCCCC2[CH]C(NO)CN3CN)cc1 + [H] (hydrogen atom); 422.5
- C-H: CP(C)c1ccc(OC23[CH]CCCC2CC(NO)CN3CN)cc1 + [H] (hydrogen atom); 417.3
- C-H: CP(C)c1ccc(OC23CCCC[C]2CC(NO)CN3CN)cc1 + [H] (hydrogen atom); 412.6
- C-H: [CH2]P(C)c1ccc(OC23CCCCC2CC(NO)CN3CN)cc1 + [H] (hydrogen atom); 410.3
- C-O: CP(C)c1cc[c]cc1 + NCN1CC(NO)CC2CCCCC21[O]; 404.9
- C-H: CP(C)c1ccc(OC23CCCCC2C[C](NO)CN3CN)cc1 + [H] (hydrogen atom); 404.4
- C-H: CP(C)c1ccc(OC23CCCCC2CC(NO)CN3[CH]N)cc1 + [H] (hydrogen atom); 394.2
- C-H: CP(C)c1ccc(OC23CCCCC2CC(NO)[CH]N3CN)cc1 + [H] (hydrogen atom); 387.5
- C-P: C[P]C + NCN1CC(NO)CC2CCCCC21Oc1cc[c]cc1; 368.9
- N-H: CP(C)c1ccc(OC23CCCCC2CC([N]O)CN3CN)cc1 + [H] (hydrogen atom); 348.8
- C-N: [CH2]N1CC(NO)CC2CCCCC21Oc1ccc(P(C)C)cc1 + [NH2] (amino radical); 337.8
- O-H: CP(C)c1ccc(OC23CCCCC2CC(N[O])CN3CN)cc1 + [H] (hydrogen atom); 321.4
- C-N: CP(C)c1ccc(OC23CCCCC2CC(NO)C[N]3)cc1 + [CH2]N; 313.8
- C-N: CP(C)c1ccc(OC23CCCCC2C[CH]CN3CN)cc1 + [NH]O; 304.9
- C-P: [CH3] (methyl radical) + C[P]c1ccc(OC23CCCCC2CC(NO)CN3CN)cc1; 300.0
- N-O: CP(C)c1ccc(OC23CCCCC2CC([NH])CN3CN)cc1 + [OH] (hydroxyl radical); 274.3
- C-O: CP(C)c1ccc([O])cc1 + NCN1CC(NO)CC2CCCC[C]21; 247.4